**Reaction thermochemistry, computed (isolated molecules, 298.15 K, ±0.7 kcal/mol)**

reaction: heat of reaction (kcal/mol); Gibbs energy of reaction (kcal/mol)
CN1CCC(Cl)CC1 + ClCl -> ClCN1CCC(Cl)CC1 + Cl: -34.0; -33.6
CN1CCC(Cl)CC1 + O -> CN1CCC(O)CC1 + Cl: 5.9; 6.3
CN1CCC(Cl)CC1 + ClCl -> CN1CCC(Cl)C(Cl)C1 + Cl: -29.4; -28.9
CN1CCC(Cl)CC1 -> CN1CC=CCC1 + Cl: 17.1; 6.1
CC(C)CCN(C)c1coc(Cl)n1 + ClCl -> CC(C)CCN(C)c1nc(Cl)oc1Cl + Cl: -22.8; -22.5
CC(C)CCN(C)c1coc(Cl)n1 + ClCl -> CC(C)CC(Cl)N(C)c1coc(Cl)n1 + Cl: -35.0; -34.5
CC(C)CCN(C)c1coc(Cl)n1 + C -> CCC + CCCN(C)c1coc(Cl)n1: 4.3; 1.5
CC(C)CCN(C)c1coc(Cl)n1 + O[N+](=O)[O-] -> CC(C)CCN(C)c1nc(Cl)oc1[N+](=O)[O-] + O: -24.2; -22.5